# Computed conformers (isolated molecules, atoms numbered as in the SMILES, hydrogens last, machine-learned potential, ±0.1 kcal/mol)

## N=C(Cc1ccco1)OC[N+](=O)[O-]

conformer	shape	ΔE (kcal/mol)
1	N1-C2-C3-C4 -12°; C2-C3-C4-C5 99°; N1-C2-O9-C10 -5°; C2-O9-C10-N11 -77°; O9-C10-N11-O12 176°	0.00
2	N1-C2-C3-C4 -3°; C2-C3-C4-C5 -102°; N1-C2-O9-C10 -5°; C2-O9-C10-N11 -78°; O9-C10-N11-O12 -4°	0.40
3	N1-C2-C3-C4 -120°; C2-C3-C4-C5 -115°; N1-C2-O9-C10 -3°; C2-O9-C10-N11 -77°; O9-C10-N11-O12 -6°	1.55
4	N1-C2-C3-C4 106°; C2-C3-C4-C5 -5°; N1-C2-O9-C10 2°; C2-O9-C10-N11 -77°; O9-C10-N11-O12 -9°	1.64

## CC(=O)[C@H]1CC[C@H](C(C)(C)C)[C@@H]1S(C)(=O)=O

conformer	shape	ΔE (kcal/mol)
1	C1-C2-C4-C5 50°; C6-C7-C8-C9 63°; C7-C12-S13-C14 -177°	0.00
2	C1-C2-C4-C5 78°; C6-C7-C8-C9 65°; C7-C12-S13-C14 -56°	1.59
3	C1-C2-C4-C5 -50°; C6-C7-C8-C9 65°; C7-C12-S13-C14 -177°	1.71
4	C1-C2-C4-C5 157°; C6-C7-C8-C9 -171°; C7-C12-S13-C14 -179°	1.76